# Heats of reaction (calculated, isolated molecules, 298.15 K, from a machine-learned potential, ±0.7 kcal/mol)

reaction                                                                                                type                                             ΔH (kcal/mol)  ΔG (kcal/mol)
N#Cc1cccc(CCCl)c1 + nitric acid, O[N+](=O)[O-] → N#Cc1cccc(CCCl)c1[N+](=O)[O-] + water, O               nitration of the aromatic ring with nitric acid  -22.9          -20.8
O=C(O)Cc1cc(-c2ccncc2)n[nH]1 + chlorine, ClCl → O=C(O)Cc1cc(-c2ccncc2Cl)n[nH]1 + hydrogen chloride, Cl  chlorination of the aromatic ring                -27.1          -26.3
NCCN=CC[N+](=O)[O-] + 3 hydrogen, [H][H] → NCC=NCCN + 2 water, O                                        reduction of the nitro group with hydrogen       -106.0         -103.0
C=CC1CC(C(C)=O)C(=O)O1 + hydrogen, [H][H] → CCC1CC(C(C)=O)C(=O)O1                                       hydrogenation of the C=C bond                    -32.0          -23.2
CSc1cccc(OC(C)=O)c1 + chlorine, ClCl → CC(=O)Oc1cccc(SCCl)c1 + hydrogen chloride, Cl                    chlorination of a saturated carbon               -26.7          -25.9
NC(=O)C1CC(CO)CO1 + chlorine, ClCl → NC(=O)C1CC(C(O)Cl)CO1 + hydrogen chloride, Cl                      chlorination of a saturated carbon               -33.9          -33.0